## Enthalpies of isomers, calculated (isolated molecules, 298.15 K)

### C7H10O5S (±0.2 kcal/mol)

isomer,enthalpy above the lowest of these (kcal/mol)
C[S@](=O)/C(O)=C\C(=O)CCC(=O)O,0.0
C[S@](=O)/C(O)=C/C(=O)CCC(=O)O,0.2

### C7H12O3S3 (±0.2 kcal/mol)

isomer,enthalpy above the lowest of these (kcal/mol)
C=C[C@H](S/C=C/S(C)(=O)=O)[S@](C)=O,0.0
C=C[C@H](S/C=C\S(C)(=O)=O)[S@@](C)=O,0.8
C=C[C@H](S/C=C/S(C)(=O)=O)[S@@](C)=O,0.9
C=C[C@H](S/C=C\S(C)(=O)=O)[S@](C)=O,1.3

### C14H12O3 (±0.3 kcal/mol)

isomer,enthalpy above the lowest of these (kcal/mol)
O=C(O)Cc1cccc(/C=C/c2ccco2)c1,0.0
O=C(O)Cc1cccc(/C=C\c2ccco2)c1,2.7

### C10H13NSi (±0.2 kcal/mol)

isomer,enthalpy above the lowest of these (kcal/mol)
[SiH3]/C=C(/c1ccncc1)C1CC1,0.0
[SiH3]/C=C(\c1ccncc1)C1CC1,0.6

### C6H7NO2S (±0.5 kcal/mol)

isomer,enthalpy above the lowest of these (kcal/mol)
N#CCCC(=O)/C=C(\O)S,0.0
N#CC/C(O)=C/C(=O)CS,2.7
O=C(Cc1cccs1)NO,23.7
CC#CCC(=O)O/N=C\S,65.0
C#CCC(=O)/N=C\[S@](C)=O,67.0
C#C/C=N\OC(=O)CSC,74.1

### C7H10O3 (±0.2 kcal/mol)

isomer,enthalpy above the lowest of these (kcal/mol)
C=CCC(=O)/C=C/C(O)O,0.0
C=CCC(=O)/C=C\C(O)O,0.5

### C9H12O2Si (±0.2 kcal/mol)

isomer,enthalpy above the lowest of these (kcal/mol)
C=CO[C@H](/C=C/[SiH3])c1ccco1,0.0
C=CO[C@H](/C=C\[SiH3])c1ccco1,0.7

### C12H24O2S (±0.2 kcal/mol)

isomer,enthalpy above the lowest of these (kcal/mol)
CC(C)(C)[C@H]1CCCC[C@H](S(C)(=O)=O)C1,0.0
CC(C)(C)[C@H]1CCCC[C@@H](S(C)(=O)=O)C1,0.2